## Bond dissociation enthalpies, computed (isolated molecules, 298.15 K, some bonds left out, ±0.6 kcal/mol)

### CNc1c(C(=O)Nc2cccc(O[Si](C)(C)C)c2)cnnc1Br

| bond | radicals formed | bond dissociation enthalpy (kcal/mol) |
| --- | --- | --- |
| C-N | [CH3] + C[Si](C)(C)Oc1cccc(NC(=O)c2cnnc(Br)c2[NH])c1 | 72.8 |
| C-N | C[NH] + C[Si](C)(C)Oc1cccc(NC(=O)c2[c]c(Br)nnc2)c1 | 102.0 |
| C-C | CNc1[c]cnnc1Br + C[Si](C)(C)Oc1cccc(N[C]=O)c1 | 96.0 |
| C-N | CNc1c([C]=O)cnnc1Br + C[Si](C)(C)Oc1cccc([NH])c1 | 82.8 |
| C-O | CNc1c(C(=O)Nc2c[c]ccc2)cnnc1Br + C[Si](C)(C)[O] | 114.4 |
| O-Si | CNc1c(C(=O)Nc2cccc([O])c2)cnnc1Br + C[Si](C)C | 104.2 |
| C-Si | CNc1c(C(=O)Nc2cccc(O[Si](C)C)c2)cnnc1Br + [CH3] | 94.7 |
| C-Br | CNc1[c]nncc1C(=O)Nc1cccc(O[Si](C)(C)C)c1 + [Br] | 71.4 |
| C-H | [CH2]Nc1c(C(=O)Nc2cccc(O[Si](C)(C)C)c2)cnnc1Br + [H] | 92.7 |
| N-H | C[N]c1c(C(=O)Nc2cccc(O[Si](C)(C)C)c2)cnnc1Br + [H] | 95.0 |
| N-H | CNc1c(C(=O)[N]c2cccc(O[Si](C)(C)C)c2)cnnc1Br + [H] | 97.2 |
| C-H | CNc1c(C(=O)Nc2[c]ccc(O[Si](C)(C)C)c2)cnnc1Br + [H] | 114.2 |
| C-H | CNc1c(C(=O)Nc2c[c]cc(O[Si](C)(C)C)c2)cnnc1Br + [H] | 112.8 |
| C-H | CNc1c(C(=O)Nc2cc[c]c(O[Si](C)(C)C)c2)cnnc1Br + [H] | 115.4 |
| C-H | [CH2][Si](C)(C)Oc1cccc(NC(=O)c2cnnc(Br)c2NC)c1 + [H] | 101.3 |
| C-H | CNc1c(C(=O)Nc2[c]c(O[Si](C)(C)C)ccc2)cnnc1Br + [H] | 112.1 |
| C-H | CNc1c(C(=O)Nc2cccc(O[Si](C)(C)C)c2)[c]nnc1Br + [H] | 110.5 |

### O=C=C(CCF)C1CCC1

| bond | radicals formed | bond dissociation enthalpy (kcal/mol) |
| --- | --- | --- |
| C-C | O=C=[C]C1CCC1 + [CH2]CF | 89.2 |
| C-C | [CH2]C(=C=O)C1CCC1 + [CH2]F | 80.1 |
| C-F | [CH2]CC(=C=O)C1CCC1 + [F] | 112.8 |
| C-C | O=C=[C]CCF + [CH]1CCC1 | 91.2 |
| C-H | O=C=C([CH]CF)C1CCC1 + [H] | 88.5 |
| C-H | O=C=C(C[CH]F)C1CCC1 + [H] | 99.4 |
| C-H | O=C=C(CCF)[C]1CCC1 + [H] | 89.5 |
| C-H | O=C=C(CCF)C1[CH]CC1 + [H] | 100.7 |
| C-H | O=C=C(CCF)C1C[CH]C1 + [H] | 100.3 |